# Proton affinities of C#CCCN=CCC(=O)O, computed (gas phase, 298.15 K, ±2 kJ/mol)

ion formed	atom	proton affinity (kJ/mol)
C#CCC[NH+]=CCC(=O)O	N	945.6